Electron affinities of radicals, calculated (isolated molecules, 298.15 K, ±2 kJ/mol):

radical	anion	electron affinity (kJ/mol)
FC(F)(F)c1cc2c(nn1)[N]N=N2	FC(F)(F)c1cc2nn[n-]c2nn1	465